## Calculated geometry and vibrations (gas phase, Å, at the energy minimum)

### COC(=O)C(=O)[C@@H]1CC[C@@H](P(C)C)C[C@@H]1N(C)c1ccncn1, C16H24N3O3P

47
COC(=O)C(=O)[C@@H]1CC[C@@H](P(C)C)C[C@@H]1N(C)c1ccncn1
C 1.955 3.604 2.680
H 0.845 -1.693 -0.817
H -1.367 -1.143 1.699
H 1.108 -0.671 -2.218
C 3.332 -0.014 2.427
C -0.950 -1.159 -1.936
C -0.498 -3.940 -1.845
H -1.535 0.576 2.119
C 0.819 -0.308 3.222
N 2.399 0.100 1.485
H -1.886 0.029 0.490
H 2.745 2.887 2.475
H 1.709 3.617 3.735
H -1.641 -1.419 -1.126
P -0.858 -2.620 -3.073
H 2.259 4.590 2.340
H -0.654 -4.910 -2.317
O -1.500 3.056 0.408
N 3.163 -0.248 3.724
H -1.146 -3.869 -0.968
C 0.436 -0.848 -1.372
C 1.881 -0.397 4.093
H -2.381 1.123 -1.025
H -2.776 -3.927 -3.758
H 0.541 -3.893 -1.526
C 0.866 3.078 0.697
C -1.475 0.071 -2.678
O 0.747 3.205 2.012
H 1.705 -0.595 5.142
H -3.186 -2.951 -2.335
C -0.438 2.611 0.045
C -0.266 1.591 -1.057
C -1.232 -0.121 1.337
O 1.860 3.298 0.053
H -0.189 -0.434 3.579
C 0.506 0.385 -0.465
H -0.793 0.295 -3.504
H -1.891 2.159 -2.326
H -3.103 -2.210 -3.949
C -2.654 -2.951 -3.289
N 0.142 0.119 0.932
H 0.417 2.033 -1.789
H 4.353 0.103 2.087
C 1.120 -0.034 1.870
H 1.550 0.675 -0.406
H -2.451 -0.132 -3.120
C -1.587 1.280 -1.755

Harmonic vibrations (cm^-1): 12, 24, 34, 45, 48, 67, 83, 100, 122, 125, 139, 142, 156, 157, 172, 190, 196, 212, 223, 232, 254, 272, 286, 297, 309, 337, 344, 369, 392, 404, 438, 471, 482, 500, 538, 563, 608, 671, 688, 706, 727, 728, 751, 774, 788, 822, 825, 826, 839, 871, 878, 883, 900, 922, 929, 964, 976, 983, 994, 1002, 1020, 1023, 1060, 1091, 1101, 1104, 1114, 1131, 1146, 1150, 1184, 1197, 1202, 1215, 1222, 1227, 1255, 1266, 1287, 1305, 1317, 1321, 1330, 1334, 1351, 1359, 1366, 1376, 1384, 1398, 1408, 1426, 1460, 1464, 1470, 1472, 1475, 1478, 1478, 1485, 1494, 1496, 1499, 1504, 1515, 1523, 1537, 1590, 1636, 1773, 1786, 3001, 3016, 3019, 3020, 3022, 3023, 3035, 3056, 3067, 3080, 3080, 3083, 3099, 3109, 3110, 3130, 3131, 3132, 3152, 3174, 3178, 3188, 3212, 3238
Zero-point energy: 1028.5 kJ/mol
Entropy at 298.15 K (vibrations below 60 cm^-1 counted as 60): 689.5 J/(mol K)
Rotational constants (GHz): 0.386, 0.166, 0.133

### COC(=O)C(=O)[C@@H]1CC[C@@H](P(C)C)C[C@H]1N(C)c1ccncn1, C16H24N3O3P

47
COC(=O)C(=O)[C@@H]1CC[C@@H](P(C)C)C[C@H]1N(C)c1ccncn1
H 2.087 0.565 -2.185
N -0.268 -0.312 1.033
H 2.422 5.100 -1.233
H 0.839 4.432 -1.607
C -0.029 -2.972 3.506
H 0.629 1.691 -3.835
C 0.753 -3.643 1.514
H -1.721 0.801 -0.976
C -0.291 -1.715 3.008
O -3.327 -0.607 0.496
H 4.497 1.553 -1.308
H 3.651 2.316 0.054
H 1.678 3.945 -0.117
H -3.423 -4.100 1.708
C -1.821 -1.295 -1.252
H -1.433 0.361 -3.396
H -4.578 -2.799 1.289
C 0.006 -1.495 1.647
H -0.240 1.194 2.519
C -3.543 -3.041 1.512
H -0.309 2.409 -2.537
C -0.570 0.279 -2.734
H 0.005 -0.581 -3.081
P 2.636 2.872 -2.137
H 1.183 -4.420 0.894
O -2.717 -2.771 0.370
H -0.241 -3.199 4.544
H 4.722 3.268 -0.983
H -1.239 1.521 1.095
C -1.048 0.005 -1.313
C 0.151 -0.063 -0.345
H 1.846 1.091 0.249
H 0.428 2.066 -0.121
H 0.758 -0.920 -0.631
C -0.913 0.747 1.783
C 1.009 1.199 -0.443
C 3.993 2.458 -0.971
N 0.549 -2.477 0.910
C 1.493 1.433 -1.871
C 0.290 1.534 -2.810
H -3.205 -2.453 2.361
H -1.803 0.372 2.285
N 0.489 -3.971 2.775
O -1.812 -2.127 -2.125
C 1.810 4.201 -1.169
H -0.697 -0.946 3.645
C -2.702 -1.505 -0.016

Harmonic vibrations (cm^-1): 11, 25, 37, 49, 52, 65, 78, 105, 127, 132, 148, 157, 165, 170, 177, 186, 196, 210, 220, 233, 255, 257, 289, 296, 330, 341, 352, 371, 392, 394, 421, 453, 472, 493, 546, 554, 617, 625, 680, 690, 726, 740, 754, 787, 792, 820, 821, 825, 840, 868, 874, 892, 912, 928, 947, 962, 982, 992, 1000, 1008, 1020, 1024, 1070, 1101, 1102, 1111, 1118, 1143, 1145, 1152, 1178, 1183, 1200, 1217, 1221, 1229, 1262, 1277, 1284, 1305, 1312, 1320, 1325, 1331, 1352, 1363, 1370, 1378, 1384, 1392, 1403, 1422, 1446, 1464, 1473, 1474, 1478, 1479, 1482, 1488, 1494, 1497, 1499, 1500, 1502, 1518, 1538, 1592, 1636, 1768, 1778, 2994, 3013, 3020, 3027, 3030, 3033, 3034, 3046, 3065, 3080, 3082, 3094, 3101, 3105, 3115, 3116, 3122, 3123, 3149, 3155, 3171, 3181, 3187, 3229
Zero-point energy: 1028.3 kJ/mol
Entropy at 298.15 K (vibrations below 60 cm^-1 counted as 60): 687.4 J/(mol K)
Rotational constants (GHz): 0.403, 0.155, 0.133

### COC(=O)C(=O)[C@@H]1CC[C@H](P(C)C)C[C@H]1N(C)c1ccncn1, C16H24N3O3P

47
COC(=O)C(=O)[C@@H]1CC[C@H](P(C)C)C[C@H]1N(C)c1ccncn1
H 2.473 -1.996 -1.219
O 0.297 -3.910 0.060
C -0.139 3.587 -2.492
H 2.314 -0.378 -1.899
H 0.185 1.609 1.118
C 0.006 1.473 0.051
C -1.295 -0.683 0.395
H -3.427 -0.419 0.484
H -1.175 -0.647 1.479
H 0.869 1.896 -0.467
C 1.956 -0.711 0.960
C 1.219 -4.734 0.792
C 1.493 -0.319 2.232
C 2.395 -0.362 3.270
H 1.963 -4.112 1.282
H -2.393 1.627 1.414
H 0.839 3.112 -2.434
H -3.832 2.979 -2.019
C -2.487 1.520 0.328
N 3.228 -1.112 0.812
H 0.474 -0.032 2.419
C 1.773 -1.191 -1.409
H 0.687 -5.319 1.537
O -1.936 -2.594 -0.923
H -2.725 -0.100 -1.090
N 1.165 -0.759 -0.156
C -2.572 0.036 -0.018
H 5.020 -1.438 1.746
C -0.351 -3.026 0.807
H -2.795 4.335 -1.523
H -1.219 3.236 0.061
H 1.679 -5.377 0.051
H -0.255 3.976 -3.503
H 2.084 -0.080 4.268
H -0.315 -0.065 -1.363
P -1.472 2.363 -2.173
C -0.090 -0.012 -0.296
C 3.999 -1.110 1.899
H -0.173 4.420 -1.786
C -2.906 3.510 -2.230
H -3.414 2.022 0.049
H -2.983 3.919 -3.237
H 0.984 -1.548 -2.068
N 3.673 -0.752 3.133
C -1.283 -2.137 -0.017
C -1.285 2.213 -0.326
O -0.254 -2.910 2.004

Harmonic vibrations (cm^-1): 24, 26, 32, 40, 57, 65, 70, 85, 99, 111, 128, 137, 151, 162, 186, 195, 196, 206, 220, 240, 258, 276, 282, 301, 332, 339, 357, 366, 386, 392, 418, 453, 477, 535, 559, 570, 631, 640, 680, 691, 706, 728, 752, 784, 791, 820, 828, 829, 834, 867, 875, 897, 911, 925, 957, 965, 974, 981, 996, 1007, 1017, 1047, 1071, 1076, 1095, 1100, 1111, 1135, 1147, 1153, 1180, 1184, 1192, 1211, 1221, 1227, 1235, 1270, 1284, 1304, 1316, 1320, 1322, 1331, 1348, 1366, 1367, 1377, 1385, 1392, 1409, 1419, 1444, 1465, 1470, 1475, 1477, 1480, 1483, 1490, 1494, 1497, 1498, 1503, 1507, 1508, 1545, 1592, 1637, 1771, 1783, 3003, 3017, 3022, 3022, 3023, 3046, 3050, 3051, 3066, 3079, 3082, 3092, 3101, 3111, 3112, 3112, 3128, 3130, 3151, 3174, 3176, 3179, 3189, 3255
Zero-point energy: 1028.2 kJ/mol
Entropy at 298.15 K (vibrations below 60 cm^-1 counted as 60): 694.5 J/(mol K)
Rotational constants (GHz): 0.371, 0.172, 0.143

### COC(=O)C(=O)c1c(/C=N/c2ccsc2F)cccc1[N+](=O)[O-], C14H9FN2O5S

32
COC(=O)C(=O)c1c(/C=N/c2ccsc2F)cccc1[N+](=O)[O-]
C -0.130 0.190 1.417
C -3.354 -2.400 0.148
C 2.386 -0.863 -2.807
C 0.076 -1.437 -1.022
C -2.492 -0.717 1.604
C -2.168 -2.347 -0.573
F 1.555 -1.545 -3.593
C 3.240 0.321 -1.032
O 1.087 2.196 1.112
N 0.958 -0.544 -0.786
O -3.666 -0.068 3.479
H 5.228 0.872 -1.781
C 1.232 3.491 0.515
H 2.154 3.894 0.917
H 0.387 4.121 0.779
H -4.431 -1.574 1.830
C 2.123 -0.419 -1.538
C -1.288 -0.651 0.919
O 0.621 -0.212 2.263
C -0.025 1.564 0.762
H 3.234 0.756 -0.045
H 0.167 -2.182 -1.811
S 3.930 -0.410 -3.395
C -3.524 -1.574 1.247
C 4.273 0.395 -1.911
H -4.144 -3.073 -0.149
H 1.288 3.398 -0.567
N -2.719 0.174 2.751
O -0.873 1.989 0.022
O -1.949 1.114 2.892
H -2.034 -2.980 -1.440
C -1.139 -1.481 -0.205

Harmonic vibrations (cm^-1): 21, 28, 36, 48, 55, 69, 100, 123, 124, 141, 153, 168, 182, 200, 214, 245, 252, 286, 307, 332, 346, 367, 378, 410, 478, 486, 494, 511, 535, 538, 581, 601, 626, 632, 697, 721, 729, 738, 746, 767, 794, 820, 831, 844, 858, 911, 937, 943, 981, 992, 1005, 1040, 1059, 1104, 1120, 1179, 1185, 1206, 1214, 1222, 1232, 1252, 1276, 1327, 1357, 1372, 1387, 1441, 1479, 1484, 1497, 1498, 1504, 1505, 1592, 1596, 1611, 1662, 1674, 1779, 1798, 3064, 3100, 3148, 3183, 3185, 3212, 3222, 3236, 3261
Zero-point energy: 566.1 kJ/mol
Entropy at 298.15 K (vibrations below 60 cm^-1 counted as 60): 627.6 J/(mol K)
Rotational constants (GHz): 0.447, 0.159, 0.127